## Calculated acidities of C#CCC1(C(=O)OC(Cl)OCS(C)(=O)=O)CCCO1 (isolated molecules, 298.15 K, from a machine-learned potential, ±0.03 eV)

ion formed: atom, deprotonation enthalpy (eV)
C#CCC1(C(=O)OC(Cl)OCS([CH2-])(=O)=O)CCCO1: C, 15.304
C#CCC1(C(=O)OC(Cl)O[CH-]S(C)(=O)=O)CCCO1: C, 15.347
[C-]#CCC1(C(=O)OC(Cl)OCS(C)(=O)=O)CCCO1: C, 15.433